Reaction enthalpies from bond strengths (calculated, gas phase, 298.15 K, bond dissociation enthalpies in kJ/mol, ±1.9 kJ/mol)

FC1CCCCN1 + methane, C -> CC1CCNC(F)C1 + hydrogen, [H][H]; broken C-H in FC1CCCCN1 417, C-H in methane, C 438; formed C-C in CC1CCNC(F)C1 377, H-H in hydrogen, [H][H] 435; ΔH 855 - 812 = 43 kJ/mol